# Computed bond lengths and angles (gas phase, atoms numbered as in the SMILES, hydrogens last)

## C[Si](C)(C)[C@@]12CCCC[C@@]1(NCCN)OCSC2

bond: length (Å)
- C1-Si2: 1.882
- Si2-C3: 1.869
- Si2-C4: 1.876
- Si2-C5: 1.948
- C5-C6: 1.547
- C6-C7: 1.533
- C7-C8: 1.528
- C8-C9: 1.526
- C9-C10: 1.525
- C10-N11: 1.460
- N11-C12: 1.458
- C12-C13: 1.516
- C13-N14: 1.466
- C10-O15: 1.428
- O15-C16: 1.407
- C16-S17: 1.816
- S17-C18: 1.813
- C10-C5: 1.551
- C18-C5: 1.538
- C1-H19: 1.090
- C1-H20: 1.093
- C1-H21: 1.090
- C3-H22: 1.087
- C3-H23: 1.093
- C3-H24: 1.089
- C4-H25: 1.092
- C4-H26: 1.089
- C4-H27: 1.092
- C6-H28: 1.095
- C6-H29: 1.097
- C7-H30: 1.086
- C7-H31: 1.091
- C8-H32: 1.093
- C8-H33: 1.091
- C9-H34: 1.090
- C9-H35: 1.092
- N11-H36: 1.010
- C12-H37: 1.097
- C12-H38: 1.090
- C13-H39: 1.090
- C13-H40: 1.095
- N14-H41: 1.012
- N14-H42: 1.010
- C16-H43: 1.088
- C16-H44: 1.087
- C18-H45: 1.089
- C18-H46: 1.090

angle: value (degrees)
- C1-Si2-C3: 104.8
- C1-Si2-C4: 103.6
- C1-Si2-C5: 113.8
- C3-Si2-C4: 109.8
- C3-Si2-C5: 116.7
- C4-Si2-C5: 107.3
- Si2-C5-C6: 110.3
- Si2-C5-C10: 114.2
- Si2-C5-C18: 107.3
- C6-C5-C10: 108.6
- C6-C5-C18: 107.9
- C10-C5-C18: 108.4
- C5-C6-C7: 114.9
- C6-C7-C8: 113.7

## C[Si](C)(C)[C@@]12CCCC[C@]1(NCCN)OCSC2

bond: length (Å)
- C1-Si2: 1.866
- Si2-C3: 1.880
- Si2-C4: 1.878
- Si2-C5: 1.935
- C5-C6: 1.550
- C6-C7: 1.529
- C7-C8: 1.524
- C8-C9: 1.525
- C9-C10: 1.537
- C10-N11: 1.453
- N11-C12: 1.461
- C12-C13: 1.516
- C13-N14: 1.457
- C10-O15: 1.433
- O15-C16: 1.399
- C16-S17: 1.810
- S17-C18: 1.808
- C10-C5: 1.549
- C18-C5: 1.538
- C1-H19: 1.088
- C1-H20: 1.089
- C1-H21: 1.093
- C3-H22: 1.090
- C3-H23: 1.091
- C3-H24: 1.092
- C4-H25: 1.090
- C4-H26: 1.092
- C4-H27: 1.092
- C6-H28: 1.093
- C6-H29: 1.094
- C7-H30: 1.092
- C7-H31: 1.091
- C8-H32: 1.091
- C8-H33: 1.094
- C9-H34: 1.090
- C9-H35: 1.091
- N11-H36: 1.011
- C12-H37: 1.098
- C12-H38: 1.088
- C13-H39: 1.100
- C13-H40: 1.090
- N14-H41: 1.010
- N14-H42: 1.012
- C16-H43: 1.087
- C16-H44: 1.091
- C18-H45: 1.090
- C18-H46: 1.090

angle: value (degrees)
- C1-Si2-C3: 108.1
- C1-Si2-C4: 108.4
- C1-Si2-C5: 116.9
- C3-Si2-C4: 105.4
- C3-Si2-C5: 110.8
- C4-Si2-C5: 106.7
- Si2-C5-C6: 108.4
- Si2-C5-C10: 111.5
- Si2-C5-C18: 109.9
- C6-C5-C10: 109.3
- C6-C5-C18: 107.4
- C10-C5-C18: 110.2
- C5-C6-C7: 114.3
- C6-C7-C8: 110.9

## C[Si](C)(C)[C@@]12CCCC[C@@H]1C[C@@H](Cn1cccn1)CC2

bond: length (Å)
- C1-Si2: 1.874
- Si2-C3: 1.877
- Si2-C4: 1.875
- Si2-C5: 1.921
- C5-C6: 1.549
- C6-C7: 1.527
- C7-C8: 1.521
- C8-C9: 1.521
- C9-C10: 1.534
- C10-C11: 1.529
- C11-C12: 1.528
- C12-C13: 1.529
- C13-N14: 1.451
- N14:C15: 1.352
- C15:C16: 1.378
- C16:C17: 1.405
- C17:N18: 1.332
- C12-C19: 1.526
- C19-C20: 1.529
- C10-C5: 1.550
- N18:N14: 1.346
- C20-C5: 1.541
- C1-H21: 1.091
- C1-H22: 1.091
- C1-H23: 1.092
- C3-H24: 1.092
- C3-H25: 1.092
- C3-H26: 1.090
- C4-H27: 1.093
- C4-H28: 1.091
- C4-H29: 1.090
- C6-H30: 1.097
- C6-H31: 1.092
- C7-H32: 1.091
- C7-H33: 1.093
- C8-H34: 1.091
- C8-H35: 1.095
- C9-H36: 1.093
- C9-H37: 1.093
- C10-H38: 1.096
- C11-H39: 1.094
- C11-H40: 1.091
- C12-H41: 1.095
- C13-H42: 1.089
- C13-H43: 1.091
- C15-H44: 1.076
- C16-H45: 1.075
- C17-H46: 1.076
- C19-H47: 1.094
- C19-H48: 1.089
- C20-H49: 1.095
- C20-H50: 1.095

angle: value (degrees)
- C1-Si2-C3: 108.7
- C1-Si2-C4: 107.2
- C1-Si2-C5: 108.9
- C3-Si2-C4: 105.1
- C3-Si2-C5: 108.8
- C4-Si2-C5: 117.8
- Si2-C5-C6: 104.2
- Si2-C5-C10: 111.3
- Si2-C5-C20: 112.5
- C6-C5-C10: 109.5
- C6-C5-C20: 109.4
- C10-C5-C20: 109.8
- C5-C6-C7: 114.9
- C6-C7-C8: 110.7

## C[Si](C)(C)[C@@]12CCCC[C@H]1C[C@@H](Cn1cccn1)CC2

bond: length (Å)
- C1-Si2: 1.875
- Si2-C3: 1.876
- Si2-C4: 1.879
- Si2-C5: 1.934
- C5-C6: 1.546
- C6-C7: 1.530
- C7-C8: 1.526
- C8-C9: 1.525
- C9-C10: 1.523
- C10-C11: 1.525
- C11-C12: 1.527
- C12-C13: 1.527
- C13-N14: 1.450
- N14:C15: 1.352
- C15:C16: 1.378
- C16:C17: 1.405
- C17:N18: 1.332
- C12-C19: 1.527
- C19-C20: 1.525
- C10-C5: 1.543
- N18:N14: 1.346
- C20-C5: 1.542
- C1-H21: 1.089
- C1-H22: 1.091
- C1-H23: 1.093
- C3-H24: 1.092
- C3-H25: 1.090
- C3-H26: 1.092
- C4-H27: 1.090
- C4-H28: 1.090
- C4-H29: 1.093
- C6-H30: 1.095
- C6-H31: 1.098
- C7-H32: 1.087
- C7-H33: 1.092
- C8-H34: 1.091
- C8-H35: 1.094
- C9-H36: 1.096
- C9-H37: 1.093
- C10-H38: 1.103
- C11-H39: 1.096
- C11-H40: 1.090
- C12-H41: 1.097
- C13-H42: 1.089
- C13-H43: 1.091
- C15-H44: 1.076
- C16-H45: 1.075
- C17-H46: 1.076
- C19-H47: 1.091
- C19-H48: 1.093
- C20-H49: 1.098
- C20-H50: 1.091

angle: value (degrees)
- C1-Si2-C3: 107.8
- C1-Si2-C4: 104.3
- C1-Si2-C5: 116.6
- C3-Si2-C4: 104.9
- C3-Si2-C5: 107.6
- C4-Si2-C5: 114.9
- Si2-C5-C6: 109.6
- Si2-C5-C10: 117.9
- Si2-C5-C20: 108.0
- C6-C5-C10: 106.9
- C6-C5-C20: 107.7
- C10-C5-C20: 106.2
- C5-C6-C7: 115.2
- C6-C7-C8: 112.6

## C[Si](C)(C)[C@@]12CCCC[C@H]1C[C@H](Cn1cccn1)CC2

bond: length (Å)
- C1-Si2: 1.878
- Si2-C3: 1.876
- Si2-C4: 1.878
- Si2-C5: 1.932
- C5-C6: 1.542
- C6-C7: 1.526
- C7-C8: 1.527
- C8-C9: 1.527
- C9-C10: 1.525
- C10-C11: 1.522
- C11-C12: 1.530
- C12-C13: 1.530
- C13-N14: 1.447
- N14:C15: 1.351
- C15:C16: 1.379
- C16:C17: 1.405
- C17:N18: 1.332
- C12-C19: 1.532
- C19-C20: 1.533
- C10-C5: 1.543
- N18:N14: 1.343
- C20-C5: 1.546
- C1-H21: 1.090
- C1-H22: 1.090
- C1-H23: 1.093
- C3-H24: 1.090
- C3-H25: 1.092
- C3-H26: 1.091
- C4-H27: 1.093
- C4-H28: 1.089
- C4-H29: 1.091
- C6-H30: 1.091
- C6-H31: 1.098
- C7-H32: 1.092
- C7-H33: 1.093
- C8-H34: 1.091
- C8-H35: 1.095
- C9-H36: 1.090
- C9-H37: 1.093
- C10-H38: 1.102
- C11-H39: 1.095
- C11-H40: 1.093
- C12-H41: 1.092
- C13-H42: 1.089
- C13-H43: 1.090
- C15-H44: 1.076
- C16-H45: 1.074
- C17-H46: 1.076
- C19-H47: 1.094
- C19-H48: 1.086
- C20-H49: 1.095
- C20-H50: 1.097

angle: value (degrees)
- C1-Si2-C3: 105.0
- C1-Si2-C4: 104.0
- C1-Si2-C5: 115.2
- C3-Si2-C4: 107.6
- C3-Si2-C5: 107.6
- C4-Si2-C5: 116.6
- Si2-C5-C6: 108.3
- Si2-C5-C10: 117.7
- Si2-C5-C20: 109.4
- C6-C5-C10: 106.5
- C6-C5-C20: 107.7
- C10-C5-C20: 106.8
- C5-C6-C7: 113.1
- C6-C7-C8: 110.9

## C[Si](C)(C)[C@]12CCCC[C@H]1CCCC2

bond: length (Å)
- C1-Si2: 1.878
- Si2-C3: 1.876
- Si2-C4: 1.875
- Si2-C5: 1.918
- C5-C6: 1.550
- C6-C7: 1.527
- C7-C8: 1.520
- C8-C9: 1.520
- C9-C10: 1.534
- C10-C11: 1.531
- C11-C12: 1.527
- C12-C13: 1.525
- C13-C14: 1.528
- C10-C5: 1.552
- C14-C5: 1.541
- C1-H15: 1.093
- C1-H16: 1.090
- C1-H17: 1.089
- C3-H18: 1.092
- C3-H19: 1.092
- C3-H20: 1.090
- C4-H21: 1.092
- C4-H22: 1.091
- C4-H23: 1.091
- C6-H24: 1.097
- C6-H25: 1.092
- C7-H26: 1.092
- C7-H27: 1.093
- C8-H28: 1.095
- C8-H29: 1.091
- C9-H30: 1.093
- C9-H31: 1.093
- C10-H32: 1.096
- C11-H33: 1.093
- C11-H34: 1.093
- C12-H35: 1.092
- C12-H36: 1.091
- C13-H37: 1.092
- C13-H38: 1.090
- C14-H39: 1.095
- C14-H40: 1.095

angle: value (degrees)
- C1-Si2-C3: 104.8
- C1-Si2-C4: 106.8
- C1-Si2-C5: 118.1
- C3-Si2-C4: 108.8
- C3-Si2-C5: 109.0
- C4-Si2-C5: 109.0
- Si2-C5-C6: 103.7
- Si2-C5-C10: 111.6
- Si2-C5-C14: 112.4
- C6-C5-C10: 109.6
- C6-C5-C14: 109.2
- C10-C5-C14: 110.1
- C5-C6-C7: 115.0
- C6-C7-C8: 110.7